Computed vibrations of CC(=O)C/C=C/[C@H](O)[SiH3], C6H12O2Si (isolated molecules, harmonic)

Harmonic vibrations (cm^-1): 15, 41, 64, 90, 94, 151, 206, 218, 257, 313, 346, 365, 418, 469, 530, 599, 647, 701, 726, 811, 840, 875, 932, 940, 958, 963, 974, 996, 1036, 1126, 1128, 1169, 1189, 1220, 1306, 1309, 1335, 1363, 1383, 1400, 1452, 1475, 1487, 1720, 1776, 2247, 2263, 2272, 2977, 3017, 3045, 3067, 3114, 3139, 3165, 3181, 3784
Zero-point energy: 103.9 kcal/mol
Entropy at 298.15 K (vibrations below 60 cm^-1 counted as 60): 456.1 J/(mol K)
Rotational constants (GHz): 3.705, 0.494, 0.453